**Calculated conformers (isolated molecules, atoms numbered as in the SMILES, hydrogens last, ±0.4 kJ/mol)**

**CC[C@@H]1C[C@@H](NC(=O)[C@H]2CCCCCO2)C[C@@H]1C(=O)O**

{"conformer": "1", "shape": "C1-C2-C3-C4 -65°; C4-C5-N6-C7 56°; C5-N6-C7-O8 -1°; N6-C7-C9-C10 -123°; C16-C17-C18-O19 -33°; hydrogen bond N6-H···O15 2.07 Å", "delta_e_kj_per_mol": 0.00}
{"conformer": "2", "shape": "C1-C2-C3-C4 -176°; C4-C5-N6-C7 -174°; C5-N6-C7-O8 -2°; N6-C7-C9-C10 -121°; C16-C17-C18-O19 -36°", "delta_e_kj_per_mol": 9.29}
{"conformer": "3", "shape": "C1-C2-C3-C4 -71°; C4-C5-N6-C7 -94°; C5-N6-C7-O8 -3°; N6-C7-C9-C10 -123°; C16-C17-C18-O19 -159°", "delta_e_kj_per_mol": 14.59}
{"conformer": "4", "shape": "C1-C2-C3-C4 55°; C4-C5-N6-C7 -164°; C5-N6-C7-O8 0°; N6-C7-C9-C10 -121°; C16-C17-C18-O19 -17°", "delta_e_kj_per_mol": 15.38}
{"conformer": "5", "shape": "C1-C2-C3-C4 -175°; C4-C5-N6-C7 -76°; C5-N6-C7-O8 2°; N6-C7-C9-C10 -152°; C16-C17-C18-O19 -30°", "delta_e_kj_per_mol": 18.21}

**CC[C@@H]1C[C@@H](NC(=O)[C@@H]2c3nc(C)nnc3[C@@H](B(O)O)[C@@H]2C)CO1**

{"conformer": "1", "shape": "C1-C2-C3-C4 63°; C4-C5-N6-C7 -76°; C5-N6-C7-O8 -8°; N6-C7-C9-C10 -124°; C16-C17-B18-O19 -26°; hydrogen bond O19-H···N15 2.00 Å", "delta_e_kj_per_mol": 0.00}
{"conformer": "2", "shape": "C1-C2-C3-C4 57°; C4-C5-N6-C7 -167°; C5-N6-C7-O8 1°; N6-C7-C9-C10 -135°; C16-C17-B18-O19 155°; hydrogen bond O20-H···N15 2.00 Å", "delta_e_kj_per_mol": 4.90}
{"conformer": "3", "shape": "C1-C2-C3-C4 -65°; C4-C5-N6-C7 -173°; C5-N6-C7-O8 2°; N6-C7-C9-C10 -131°; C16-C17-B18-O19 152°; hydrogen bond O20-H···N15 1.99 Å", "delta_e_kj_per_mol": 19.59}
{"conformer": "4", "shape": "C1-C2-C3-C4 179°; C4-C5-N6-C7 -179°; C5-N6-C7-O8 -6°; N6-C7-C9-C10 -116°; C16-C17-B18-O19 155°; hydrogen bond O20-H···N15 1.98 Å", "delta_e_kj_per_mol": 19.84}
{"conformer": "5", "shape": "C1-C2-C3-C4 179°; C4-C5-N6-C7 -76°; C5-N6-C7-O8 -8°; N6-C7-C9-C10 -104°; C16-C17-B18-O19 70°", "delta_e_kj_per_mol": 35.88}